## Conformers (computed, isolated molecules, atoms numbered as in the SMILES, hydrogens last, machine-learned potential, ±0.4 kJ/mol)

### CNC(C)(C)n1ccc([C@H](C)[C@H]2NCC[C@@H](Cl)O2)n1

conformer	shape	energy above the lowest (kJ/mol)
1	C1-N2-C3-C4 -64°; N2-C3-N6-C7 -125°; C8-C9-C10-C11 58°; C9-C10-C12-N13 -54°; C10 on C12 equatorial; Cl17 on C16 equatorial	0.00
2	C1-N2-C3-C4 -175°; N2-C3-N6-C7 127°; C8-C9-C10-C11 -115°; C9-C10-C12-N13 179°; C10 on C12 equatorial; Cl17 on C16 equatorial	0.81
3	C1-N2-C3-C4 -170°; N2-C3-N6-C7 -69°; C8-C9-C10-C11 -85°; C9-C10-C12-N13 73°; C10 on C12 equatorial; Cl17 on C16 equatorial; hydrogen bond N13-H···N19 2.17 Å	1.18
4	C1-N2-C3-C4 -45°; N2-C3-N6-C7 36°; C8-C9-C10-C11 -104°; C9-C10-C12-N13 72°; C10 on C12 equatorial; Cl17 on C16 equatorial; hydrogen bond N13-H···N19 2.17 Å	1.54
5	C1-N2-C3-C4 168°; N2-C3-N6-C7 -31°; C8-C9-C10-C11 28°; C9-C10-C12-N13 63°; C10 on C12 equatorial; Cl17 on C16 equatorial	4.07

### CNC(C)(C)n1ccc([C@H](C)[C@@H]2NCC[C@@H](Cl)O2)n1

conformer	shape	energy above the lowest (kJ/mol)
1	C1-N2-C3-C4 -172°; N2-C3-N6-C7 113°; C8-C9-C10-C11 -12°; C9-C10-C12-N13 -173°; C10 on C12 equatorial; Cl17 on C16 axial	0.00
2	C1-N2-C3-C4 -175°; N2-C3-N6-C7 128°; C8-C9-C10-C11 -175°; C9-C10-C12-N13 -173°; C10 on C12 equatorial; Cl17 on C16 axial	5.51
3	C1-N2-C3-C4 -172°; N2-C3-N6-C7 -66°; C8-C9-C10-C11 52°; C9-C10-C12-N13 -54°; C10 on C12 equatorial; Cl17 on C16 axial	10.59
4	C1-N2-C3-C4 52°; N2-C3-N6-C7 -28°; C8-C9-C10-C11 44°; C9-C10-C12-N13 54°; C10 on C12 equatorial; Cl17 on C16 axial	13.18
5	C1-N2-C3-C4 52°; N2-C3-N6-C7 -29°; C8-C9-C10-C11 -124°; C9-C10-C12-N13 -57°; C10 on C12 equatorial; Cl17 on C16 axial	16.80

### NC[C@H]1COC(=O)[C@H]1OC(F)(F)F

conformer	shape	energy above the lowest (kJ/mol)
1	H14-N1-C2-C3 -83°; N1-C2-C3-C4 -56°; C6-C8-O9-C10 -147°; C8-O9-C10-F11 -56°	0.00
2	H14-N1-C2-C3 154°; N1-C2-C3-C4 64°; C6-C8-O9-C10 -112°; C8-O9-C10-F11 -62°	5.56
3	H14-N1-C2-C3 166°; N1-C2-C3-C4 178°; C6-C8-O9-C10 -100°; C8-O9-C10-F11 180°	7.18
4	H14-N1-C2-C3 -166°; N1-C2-C3-C4 65°; C6-C8-O9-C10 -74°; C8-O9-C10-F11 103°	9.87

### NC[C@H]1COC(=O)[C@@H]1OC(F)(F)F

conformer	shape	energy above the lowest (kJ/mol)
1	H14-N1-C2-C3 -93°; N1-C2-C3-C4 -65°; C6-C8-O9-C10 121°; C8-O9-C10-F11 61°	0.00
2	H14-N1-C2-C3 -172°; N1-C2-C3-C4 60°; C6-C8-O9-C10 113°; C8-O9-C10-F11 -180°	3.11
3	H14-N1-C2-C3 172°; N1-C2-C3-C4 -174°; C6-C8-O9-C10 148°; C8-O9-C10-F11 -62°	5.42
4	H14-N1-C2-C3 -77°; N1-C2-C3-C4 64°; C6-C8-O9-C10 114°; C8-O9-C10-F11 62°	6.85
5	H14-N1-C2-C3 72°; N1-C2-C3-C4 57°; C6-C8-O9-C10 172°; C8-O9-C10-F11 -164°	7.85

### CC(=O)[C@](O)(C#N)Cc1ccc(N)cc1

conformer	shape	energy above the lowest (kJ/mol)
1	C1-C2-C4-O5 180°; C2-C4-O5-H19 -3°; C2-C4-C8-C9 -53°; C4-C8-C9-C10 -68°; C11-C12-N13-H24 26°; hydrogen bond O5-H···O3 1.93 Å	0.00
2	C1-C2-C4-O5 174°; C2-C4-O5-H19 2°; C2-C4-C8-C9 -52°; C4-C8-C9-C10 -72°; C11-C12-N13-H24 -26°; hydrogen bond O5-H···O3 1.93 Å	0.48
3	C1-C2-C4-O5 152°; C2-C4-O5-H19 22°; C2-C4-C8-C9 57°; C4-C8-C9-C10 80°; C11-C12-N13-H24 -157°; hydrogen bond O5-H···O3 2.01 Å	1.08
4	C1-C2-C4-O5 165°; C2-C4-O5-H19 9°; C2-C4-C8-C9 59°; C4-C8-C9-C10 -103°; C11-C12-N13-H24 -158°; hydrogen bond O5-H···O3 1.94 Å	3.20
5	C1-C2-C4-O5 180°; C2-C4-O5-H19 -4°; C2-C4-C8-C9 -180°; C4-C8-C9-C10 -96°; C11-C12-N13-H24 156°; hydrogen bond O5-H···O3 1.94 Å	3.64

### C=C(CO)c1nc(S(N)(=O)=O)cnc1B(O)O

conformer	shape	energy above the lowest (kJ/mol)
1	C1-C2-C3-O4 -104°; C2-C3-O4-H22 -57°; C1-C2-C5-N6 138°; N6-C7-S8-N9 -63°; C7-S8-N9-H23 -116°; hydrogen bond O4-H···N6 2.11 Å; hydrogen bond O17-H···N13 2.12 Å	0.00
2	C1-C2-C3-O4 -136°; C2-C3-O4-H22 -81°; C1-C2-C5-N6 -137°; N6-C7-S8-N9 54°; C7-S8-N9-H23 -64°; hydrogen bond O17-H···N13 2.16 Å	0.89
3	C1-C2-C3-O4 125°; C2-C3-O4-H22 168°; C1-C2-C5-N6 -59°; N6-C7-S8-N9 -44°; C7-S8-N9-H23 -69°; hydrogen bond O16-H···N13 2.14 Å	4.10
4	C1-C2-C3-O4 -126°; C2-C3-O4-H22 63°; C1-C2-C5-N6 -96°; N6-C7-S8-N9 45°; C7-S8-N9-H23 -62°; hydrogen bond O17-H···N13 2.22 Å	4.67
5	C1-C2-C3-O4 -7°; C2-C3-O4-H22 172°; C1-C2-C5-N6 -48°; N6-C7-S8-N9 -44°; C7-S8-N9-H23 60°	38.51